Computed bond dissociation enthalpies of CC(=O)NC1CCC(C)CC1 (gas phase, 298.15 K, ±0.5 kcal/mol)

bond	radicals formed	bond dissociation enthalpy (kcal/mol)
N-H	CC(=O)[N]C1CCC(C)CC1 + hydrogen atom, [H]	107.2
C-H	[CH2]C1CCC(NC(C)=O)CC1 + hydrogen atom, [H]	102.1
C-H	CC(=O)NC1[CH]CC(C)CC1 + hydrogen atom, [H]	99.4
C-H	CC(=O)NC1C[CH]C(C)CC1 + hydrogen atom, [H]	99.2
C-H	[CH2]C(=O)NC1CCC(C)CC1 + hydrogen atom, [H]	98.4
C-H	C[C]1CCC(NC(C)=O)CC1 + hydrogen atom, [H]	97.4
C-N	acetyl radical, C[C]=O + CC1CCC([NH])CC1	97.1
C-N	CC([NH])=O + CC1CC[CH]CC1	96.7
C-H	CC(=O)N[C]1CCC(C)CC1 + hydrogen atom, [H]	95.3
C-C	CC(=O)NC1CC[CH]CC1 + methyl radical, [CH3]	89.5
C-C	methyl radical, [CH3] + CC1CCC(N[C]=O)CC1	87.9